**Calculated isomers (gas phase, 298.15 K)**

C12H13NO (±0.01 eV)

isomer: enthalpy above the lowest of these (eV)
COC[C@@H]1C[C@@H]1c1ccc(C#N)cc1: 0.002
COC[C@@H]1C[C@H]1c1ccc(C#N)cc1: 0.000

C10H9NO (±0.01 eV)

N#C[C@@H]1C[C@@H]1/C=C\c1ccco1: 0.019
N#C[C@@H]1C[C@@H]1/C=C/c1ccco1: 0.030
N#C[C@@H]1C[C@H]1/C=C/c1ccco1: 0.000
N#C[C@@H]1C[C@H]1/C=C\c1ccco1: 0.018

C7H10NOPS (±0.02 eV)

CP(C)c1ccc(C(N)=O)s1: 0.000
CC(=O)N[P@@H]Cc1cccs1: 0.146